Computed bonds broken and formed (isolated molecules, 298.15 K, bond dissociation enthalpies in kJ/mol, ±3 kJ/mol)

COP(=O)(OC)OC(C)CCC(=O)O + Cl -> O=C(O)CCl + COP(=O)(OC)OC(C)C: ΔH 51.8 kJ/mol
  broken: C-C in COP(=O)(OC)OC(C)CCC(=O)O 370.3, Cl-H in Cl 431.1
  formed: C-Cl in O=C(O)CCl 317.5, C-H in COP(=O)(OC)OC(C)C 432.1